Dissociation curves (computed, gas phase, molecules kept rigid in the shapes that they have in contact, zero with the same shapes far apart, from a machine-learned potential, ±0.004 eV):

**C1CN1 and CN (methylamine), N···H**

| distance (Å) | interaction energy (eV) |
| --- | --- |
| 1.76 | -0.072 |
| 1.96 | -0.193 |
| 2.16 | -0.220 |
| 2.36 | -0.206 |
| 2.56 | -0.177 |
| 2.86 | -0.133 |
| 3.16 | -0.096 |
| 3.66 | -0.056 |
| 4.16 | -0.034 |
| 5.16 | -0.014 |
| 6.16 | -0.007 |
| 8.16 | -0.003 |

**COC(C)=N and CS (methanethiol), N···S**

| distance (Å) | interaction energy (eV) |
| --- | --- |
| 3.17 | -0.093 |
| 3.37 | -0.164 |
| 3.57 | -0.180 |
| 3.77 | -0.171 |
| 3.97 | -0.150 |
| 4.27 | -0.116 |
| 4.57 | -0.087 |
| 5.07 | -0.053 |
| 5.57 | -0.033 |
| 6.57 | -0.014 |
| 7.57 | -0.007 |
| 9.57 | -0.003 |

**O=CC(=O)Cl and CS (methanethiol), C···S**

| distance (Å) | interaction energy (eV) |
| --- | --- |
| 2.68 | -0.140 |
| 2.88 | -0.239 |
| 3.08 | -0.262 |
| 3.28 | -0.248 |
| 3.48 | -0.219 |
| 3.78 | -0.170 |
| 4.08 | -0.126 |
| 4.58 | -0.075 |
| 5.08 | -0.044 |
| 6.08 | -0.016 |
| 7.08 | -0.007 |
| 9.08 | -0.002 |

**[SiH3]/C=C/S and C (methane), Si···C**

| distance (Å) | interaction energy (eV) |
| --- | --- |
| 3.65 | -0.032 |
| 3.85 | -0.054 |
| 4.05 | -0.059 |
| 4.25 | -0.056 |
| 4.45 | -0.049 |
| 4.75 | -0.038 |
| 5.05 | -0.029 |
| 5.55 | -0.017 |
| 6.05 | -0.010 |
| 7.05 | -0.004 |
| 8.05 | -0.002 |
| 10.05 | 0.000 |

**c1ccncc1 (pyridine) and C[N+](=O)[O-] (nitromethane), N···H**

| distance (Å) | interaction energy (eV) |
| --- | --- |
| 1.92 | -0.106 |
| 2.12 | -0.212 |
| 2.32 | -0.236 |
| 2.52 | -0.223 |
| 2.72 | -0.196 |
| 3.02 | -0.153 |
| 3.32 | -0.116 |
| 3.82 | -0.073 |
| 4.32 | -0.048 |
| 5.32 | -0.023 |
| 6.32 | -0.012 |
| 8.32 | -0.005 |

**CNC(C)=O (N-methylacetamide) and CC(C)(C)C (neopentane), C···C**

| distance (Å) | interaction energy (eV) |
| --- | --- |
| 3.37 | -0.075 |
| 3.57 | -0.136 |
| 3.77 | -0.150 |
| 3.97 | -0.142 |
| 4.17 | -0.125 |
| 4.47 | -0.097 |
| 4.77 | -0.072 |
| 5.27 | -0.042 |
| 5.77 | -0.025 |
| 6.77 | -0.010 |
| 7.77 | -0.005 |
| 9.77 | -0.001 |